Conformers, computed (isolated molecules, atoms numbered as in the SMILES, hydrogens last, ±0.1 kcal/mol)

O[C@@H]1CO[C@@H]2[C@H](OC(F)(F)F)SOC[C@@H]3CCN[C@]32[C@@H]1C(F)F

conformer  shape                                                                                                                                                                                                                                              energy above the lowest (kcal/mol)
1          H24-O1-C2-C3 69°; C5-C6-O7-C8 131°; C6-O7-C8-F9 58°; C19-C20-C21-F22 110°; O1 on C2 equatorial; C6 on C5 axial; N18 on C19 axial; C15 on C19 equatorial; C21 on C20 axial                                                                          0.00
2          H24-O1-C2-C3 67°; C5-C6-O7-C8 147°; C6-O7-C8-F9 -64°; C19-C20-C21-F22 -156°                                                                                                                                                                        0.45
3          H24-O1-C2-C3 41°; C5-C6-O7-C8 112°; C6-O7-C8-F9 -59°; C19-C20-C21-F22 -179°; O1 on C2 axial; C6 on C5 equatorial; N18 on C19 equatorial; C15 on C19 axial; C21 on C20 equatorial; hydrogen bond O1-H···O4 2.29 Å; hydrogen bond O1-H···O13 1.97 Å  1.47

O[C@@H]1CO[C@@H]2[C@H](OC(F)(F)F)SOC[C@H]3CCN[C@]32[C@H]1C(F)F

conformer  shape                                                                                                                                                                         energy above the lowest (kcal/mol)
1          H24-O1-C2-C3 55°; C5-C6-O7-C8 134°; C6-O7-C8-F9 55°; C19-C20-C21-F22 -78°                                                                                                     0.00
2          H24-O1-C2-C3 54°; C5-C6-O7-C8 127°; C6-O7-C8-F9 172°; C19-C20-C21-F22 -64°                                                                                                    0.18
3          H24-O1-C2-C3 -66°; C5-C6-O7-C8 133°; C6-O7-C8-F9 60°; C19-C20-C21-F22 -62°                                                                                                    1.83
4          H24-O1-C2-C3 -60°; C5-C6-O7-C8 137°; C6-O7-C8-F9 175°; C19-C20-C21-F22 80°; O1 on C2 axial; C6 on C5 equatorial; N18 on C19 equatorial; C15 on C19 axial; C21 on C20 axial    2.16
5          H24-O1-C2-C3 -158°; C5-C6-O7-C8 137°; C6-O7-C8-F9 174°; C19-C20-C21-F22 157°; O1 on C2 axial; C6 on C5 equatorial; N18 on C19 equatorial; C15 on C19 axial; C21 on C20 axial  2.60